# Calculated bond lengths and angles (isolated molecules, atoms numbered as in the SMILES, hydrogens last)

## O=S(=O)(c1ncn[nH]1)[C@H]1NC[C@H]2CCC[C@H](C(F)F)[C@@]23NCS[C@@H]13

bond,length (Å)
O1=S2,1.434
S2=O3,1.444
S2-C4,1.760
C4:N5,1.316
N5:C6,1.360
C6:N7,1.324
N7:N8,1.345
S2-C9,1.860
C9-N10,1.425
N10-C11,1.459
C11-C12,1.517
C12-C13,1.533
C13-C14,1.533
C14-C15,1.520
C15-C16,1.546
C16-C17,1.517
C17-F18,1.359
C17-F19,1.362
C16-C20,1.563
C20-N21,1.466
N21-C22,1.439
C22-S23,1.856
S23-C24,1.809
N8:C4,1.338
C24-C9,1.537
C20-C12,1.538
C24-C20,1.561

angle,value (degrees)
O1-S2-O3,118.7
O1-S2-C4,108.2
O1-S2-C9,103.7
O3-S2-C4,105.1
O3-S2-C9,116.1
C4-S2-C9,103.9
S2-C4-N5,126.9
S2-C4-N8,122.0
N5-C4-N8,111.1
C4-N5-C6,101.8
N5-C6-N7,115.1
C6-N7-N8,102.2
N7-N8-C4,109.7
S2-C9-N10,109.0

## O=S(=O)(c1ncn[nH]1)[C@H]1NC[C@H]2CCC[C@@H](C(F)F)[C@]23NCS[C@H]13

bond,length (Å)
O1=S2,1.424
S2=O3,1.438
S2-C4,1.766
C4:N5,1.319
N5:C6,1.360
C6:N7,1.325
N7:N8,1.342
S2-C9,1.794
C9-N10,1.444
N10-C11,1.471
C11-C12,1.532
C12-C13,1.529
C13-C14,1.526
C14-C15,1.529
C15-C16,1.537
C16-C17,1.522
C17-F18,1.361
C17-F19,1.368
C16-C20,1.546
C20-N21,1.473
N21-C22,1.438
C22-S23,1.833
S23-C24,1.819
N8:C4,1.341
C24-C9,1.535
C20-C12,1.539
C24-C20,1.579

angle,value (degrees)
O1-S2-O3,121.5
O1-S2-C4,109.2
O1-S2-C9,109.5
O3-S2-C4,103.5
O3-S2-C9,107.2
C4-S2-C9,104.6
S2-C4-N5,128.9
S2-C4-N8,120.5
N5-C4-N8,110.6
C4-N5-C6,102.1
N5-C6-N7,115.0
C6-N7-N8,102.3
N7-N8-C4,110.0
S2-C9-N10,107.5

## O=S(=O)([C@H]1CCCN1)[C@H]1C[C@H]2CO[C@H]3NCCC[C@]23O1

bond,length (Å)
O1=S2,1.443
S2=O3,1.444
S2-C4,1.825
C4-C5,1.530
C5-C6,1.543
C6-C7,1.540
C7-N8,1.463
S2-C9,1.846
C9-C10,1.523
C10-C11,1.529
C11-C12,1.553
C12-O13,1.433
O13-C14,1.401
C14-N15,1.431
N15-C16,1.470
C16-C17,1.528
C17-C18,1.535
C18-C19,1.514
C19-O20,1.440
N8-C4,1.427
O20-C9,1.404
C19-C11,1.533
C19-C14,1.521

angle,value (degrees)
O1-S2-O3,118.4
O1-S2-C4,108.4
O1-S2-C9,109.5
O3-S2-C4,109.8
O3-S2-C9,105.0
C4-S2-C9,104.8
S2-C4-C5,106.6
S2-C4-N8,115.0
C5-C4-N8,103.4
C4-C5-C6,104.5
C5-C6-C7,105.7
C6-C7-N8,103.6
C7-N8-C4,109.4
S2-C9-C10,112.0

## O=S(=O)([C@H]1CCCN1)[C@H]1C[C@H]2CO[C@H]3NCCC[C@@]23O1

bond,length (Å)
O1=S2,1.438
S2=O3,1.438
S2-C4,1.795
C4-C5,1.548
C5-C6,1.533
C6-C7,1.526
C7-N8,1.470
S2-C9,1.800
C9-C10,1.550
C10-C11,1.517
C11-C12,1.512
C12-O13,1.447
O13-C14,1.471
C14-N15,1.416
N15-C16,1.459
C16-C17,1.517
C17-C18,1.524
C18-C19,1.530
C19-O20,1.433
N8-C4,1.456
O20-C9,1.430
C19-C11,1.515
C19-C14,1.518

angle,value (degrees)
O1-S2-O3,119.3
O1-S2-C4,107.7
O1-S2-C9,110.4
O3-S2-C4,109.5
O3-S2-C9,106.1
C4-S2-C9,102.5
S2-C4-C5,108.8
S2-C4-N8,108.5
C5-C4-N8,108.6
C4-C5-C6,103.3
C5-C6-C7,102.6
C6-C7-N8,105.0
C7-N8-C4,106.2
S2-C9-C10,111.5

## O=S(=O)([C@H]1CCCN1)[C@H]1C[C@@H]2CO[C@H]3NCCC[C@@]23O1

bond,length (Å)
O1=S2,1.439
S2=O3,1.439
S2-C4,1.795
C4-C5,1.547
C5-C6,1.533
C6-C7,1.527
C7-N8,1.469
S2-C9,1.801
C9-C10,1.524
C10-C11,1.525
C11-C12,1.540
C12-O13,1.432
O13-C14,1.404
C14-N15,1.451
N15-C16,1.460
C16-C17,1.519
C17-C18,1.524
C18-C19,1.517
C19-O20,1.440
N8-C4,1.456
O20-C9,1.408
C19-C11,1.536
C19-C14,1.525

angle,value (degrees)
O1-S2-O3,119.6
O1-S2-C4,107.9
O1-S2-C9,109.0
O3-S2-C4,109.3
O3-S2-C9,107.0
C4-S2-C9,102.9
S2-C4-C5,109.1
S2-C4-N8,108.4
C5-C4-N8,108.5
C4-C5-C6,103.3
C5-C6-C7,102.6
C6-C7-N8,105.0
C7-N8-C4,106.3
S2-C9-C10,109.8

## CC(C)C[C@H](C(=O)NCBr)[N+](=O)[O-]

bond,length (Å)
C1-C2,1.524
C2-C3,1.524
C2-C4,1.528
C4-C5,1.529
C5-C6,1.527
C6=O7,1.213
C6-N8,1.361
N8-C9,1.416
C9-Br10,1.967
C5-N11,1.504
N11=O12,1.228
N11-O13,1.216

angle,value (degrees)
C1-C2-C3,110.9
C1-C2-C4,108.8
C3-C2-C4,112.1
C2-C4-C5,113.7
C4-C5-C6,112.0
C4-C5-N11,107.9
C6-C5-N11,112.9
C5-C6-O7,119.2
C5-C6-N8,116.7
O7-C6-N8,123.9
C6-N8-C9,120.2
N8-C9-Br10,112.7
C5-N11-O12,117.8
C5-N11-O13,117.3